**Isomers of C5H8O2S (calculated, gas phase, 298.15 K, from a machine-learned potential, ±0.18 kcal/mol)**

isomer,enthalpy above the lowest of these (kcal/mol)
CS/C=C/OCC=O,0.0
CS/C=C\OCC=O,1.4